## Computed geometry and vibrations (gas phase, Å, at the energy minimum)

### COC(=O)/C=C\C=C\C(F)(F)F, C7H7F3O2

Vibrational wavenumbers, cm⁻¹: 26, 35, 68, 102, 148, 157, 181, 189, 251, 316, 349, 366, 436, 448, 539, 576, 597, 693, 714, 763, 836, 881, 886, 916, 1002, 1037, 1039, 1105, 1175, 1176, 1186, 1216, 1240, 1268, 1297, 1318, 1342, 1451, 1482, 1497, 1508, 1662, 1714, 1776, 3067, 3150, 3159, 3184, 3189, 3210, 3231
Zero-point energy: 84.6 kcal/mol
Entropy at 298.15 K (vibrations below 60 cm^-1 counted as 60): 460.3 J/(mol K)
Rotational constants (GHz): 2.547, 0.322, 0.301

19
C7H7F3O2
H -1.518 -1.970 -4.256
H -2.156 -1.588 -0.030
C -1.281 -0.956 -0.060
C -0.669 -0.783 -1.394
O -1.369 -1.473 -2.310
H 0.161 -1.750 -3.686
F 1.442 3.059 3.117
H -0.862 -0.333 -3.969
H 0.897 0.718 0.330
C -0.856 -1.370 -3.643
H -1.378 -0.603 1.985
F 2.498 2.127 1.486
H 0.102 0.755 3.307
O 0.310 -0.130 -1.665
C 1.829 1.879 2.610
F 2.697 1.351 3.486
C -0.830 -0.392 1.074
C 0.661 0.977 2.407
C 0.323 0.481 1.213

### N[C@]1(/C=C\C=O)[C@@H](F)C[C@@H]2CNCC[C@@]21N, C11H18FN3O

Vibrational wavenumbers, cm⁻¹: 37, 83, 87, 121, 168, 185, 197, 212, 231, 255, 286, 290, 295, 318, 333, 355, 385, 400, 449, 482, 495, 505, 562, 587, 623, 627, 690, 748, 770, 780, 793, 832, 849, 890, 908, 927, 939, 982, 1011, 1021, 1026, 1032, 1044, 1062, 1084, 1093, 1096, 1116, 1129, 1169, 1175, 1204, 1222, 1241, 1250, 1271, 1300, 1323, 1331, 1341, 1353, 1358, 1374, 1381, 1390, 1393, 1414, 1416, 1449, 1482, 1484, 1493, 1496, 1499, 1645, 1656, 1674, 1730, 3019, 3027, 3044, 3053, 3058, 3064, 3069, 3078, 3090, 3106, 3116, 3156, 3177, 3493, 3496, 3508, 3588, 3589
Zero-point energy: 183.9 kcal/mol
Entropy at 298.15 K (vibrations below 60 cm^-1 counted as 60): 503.6 J/(mol K)
Rotational constants (GHz): 1.175, 0.335, 0.313

34
C11H18FN3O
H -0.342 -0.778 -2.206
H 1.603 -2.903 1.372
C 0.746 0.167 -0.064
C -2.082 0.238 -2.630
C -0.743 -1.481 0.932
C 0.632 -1.336 0.253
H -0.616 2.425 -1.247
H 2.628 0.860 2.780
N 2.157 -1.093 2.236
C -3.227 1.128 -2.346
H 1.837 1.406 -1.271
C 1.811 -1.878 1.062
H -0.645 -1.612 2.010
H 0.346 0.981 1.917
C -1.040 -0.040 -1.832
H 1.582 -0.065 -1.931
C -1.530 -0.208 0.615
H -0.741 2.400 0.384
N 1.770 0.417 -1.063
N -1.059 1.955 -0.467
O -4.057 1.362 -3.203
F -2.823 -0.497 0.211
H 1.398 1.972 0.919
H -2.142 -0.249 -3.596
H 1.427 -1.163 2.935
H -1.636 0.441 1.484
H 0.614 -1.880 -0.696
C -0.729 0.537 -0.471
H -1.293 -2.339 0.550
C 2.373 0.302 1.880
H 2.692 -1.903 0.419
H -3.304 1.552 -1.341
C 1.166 0.939 1.196
H 3.231 0.341 1.209

### C=C(C)CC(=O)[C@H](O)C(C)=O, C8H12O3

Vibrational wavenumbers, cm⁻¹: 24, 50, 56, 77, 138, 165, 168, 189, 272, 293, 363, 398, 414, 452, 475, 508, 534, 548, 621, 683, 761, 803, 851, 862, 930, 955, 992, 1007, 1030, 1046, 1076, 1120, 1168, 1204, 1235, 1268, 1316, 1317, 1341, 1397, 1415, 1421, 1454, 1466, 1475, 1479, 1490, 1502, 1703, 1754, 1773, 3033, 3051, 3053, 3064, 3094, 3126, 3133, 3135, 3144, 3172, 3235, 3684
Zero-point energy: 118.6 kcal/mol
Entropy at 298.15 K (vibrations below 60 cm^-1 counted as 60): 463.2 J/(mol K)
Rotational constants (GHz): 1.787, 0.731, 0.610

23
C8H12O3
H -2.177 1.090 -1.407
H 0.041 -4.207 -0.096
H 1.014 -0.796 2.347
C 0.170 -3.415 0.634
C -0.505 -2.171 0.140
H 1.228 -3.220 0.812
C -0.277 -0.891 0.955
H -0.176 -0.127 -1.649
O -1.191 -2.134 -0.857
C 0.447 0.564 -1.085
H 1.283 3.282 -1.149
C -1.609 1.944 -1.065
H 1.384 0.744 -1.611
H 1.084 2.771 0.514
H -0.257 -3.704 1.593
O 0.123 -1.167 2.263
O 1.832 0.155 0.830
H -1.218 -0.335 0.937
C 0.783 -0.039 0.253
H -0.081 3.896 -0.204
H -2.142 2.869 -0.897
C 0.537 3.023 -0.396
C -0.292 1.866 -0.863